## Bond lengths and angles (computed, gas phase, atoms numbered as in the SMILES, hydrogens last)

### OCc1cnccc1F

bond: length (Å)
O1-C2: 1.413
C2-C3: 1.508
C3:C4: 1.393
C4:N5: 1.336
N5:C6: 1.333
C6:C7: 1.390
C7:C8: 1.378
C8-F9: 1.341
C8:C3: 1.385

angle: value (degrees)
O1-C2-C3: 113.1
C2-C3-C4: 122.9
C2-C3-C8: 121.3
C4-C3-C8: 115.7
C3-C4-N5: 124.6
C4-N5-C6: 117.2
N5-C6-C7: 123.8
C6-C7-C8: 116.9
C7-C8-F9: 119.4
C7-C8-C3: 121.8
F9-C8-C3: 118.8

### Oc1ccncc1Br

bond: length (Å)
O1-C2: 1.343
C2:C3: 1.391
C3:C4: 1.384
C4:N5: 1.338
N5:C6: 1.331
C6:C7: 1.388
C7-Br8: 1.887
C7:C2: 1.393

angle: value (degrees)
O1-C2-C3: 119.1
O1-C2-C7: 123.7
C3-C2-C7: 117.2
C2-C3-C4: 118.7
C3-C4-N5: 124.4
C4-N5-C6: 116.8
N5-C6-C7: 123.0
C6-C7-Br8: 120.7
C6-C7-C2: 119.9
Br8-C7-C2: 119.4

### Oc1ccncc1O

bond: length (Å)
O1-C2: 1.350
C2:C3: 1.384
C3:C4: 1.391
C4:N5: 1.333
N5:C6: 1.336
C6:C7: 1.383
C7-O8: 1.369
C7:C2: 1.394

angle: value (degrees)
O1-C2-C3: 121.0
O1-C2-C7: 121.0
C3-C2-C7: 118.0
C2-C3-C4: 118.4
C3-C4-N5: 124.1
C4-N5-C6: 116.9
N5-C6-C7: 123.4
C6-C7-O8: 124.9
C6-C7-C2: 119.1
O8-C7-C2: 116.0

### Oc1cnccc1C1CC1

bond: length (Å)
O1-C2: 1.359
C2:C3: 1.393
C3:N4: 1.330
N4:C5: 1.337
C5:C6: 1.387
C6:C7: 1.392
C7-C8: 1.488
C8-C9: 1.516
C9-C10: 1.502
C7:C2: 1.394
C10-C8: 1.498

angle: value (degrees)
O1-C2-C3: 117.9
O1-C2-C7: 122.5
C3-C2-C7: 119.6
C2-C3-N4: 123.2
C3-N4-C5: 117.5
N4-C5-C6: 123.2
C5-C6-C7: 119.8
C6-C7-C8: 122.7
C6-C7-C2: 116.8
C8-C7-C2: 120.5
C7-C8-C9: 119.6
C7-C8-C10: 119.9
C9-C8-C10: 59.8
C8-C9-C10: 59.5

### Oc1cnccc1Cc1ccccc1

bond: length (Å)
O1-C2: 1.362
C2:C3: 1.393
C3:N4: 1.331
N4:C5: 1.335
C5:C6: 1.388
C6:C7: 1.392
C7-C8: 1.505
C8-C9: 1.514
C9:C10: 1.394
C10:C11: 1.393
C11:C12: 1.389
C12:C13: 1.392
C13:C14: 1.388
C7:C2: 1.395
C14:C9: 1.397

angle: value (degrees)
O1-C2-C3: 117.3
O1-C2-C7: 123.2
C3-C2-C7: 119.4
C2-C3-N4: 123.6
C3-N4-C5: 117.2
N4-C5-C6: 123.1
C5-C6-C7: 120.0
C6-C7-C8: 122.3
C6-C7-C2: 116.6
C8-C7-C2: 121.1
C7-C8-C9: 113.3
C8-C9-C10: 120.8
C8-C9-C14: 120.4
C10-C9-C14: 118.8